Geometry (computed, gas phase, Å, at the energy minimum):

C=CC/N=N/C, C4H8N2

Rotational constants (GHz): 11.990, 1.599, 1.549

14
C=CC/N=N/C C4H8N2
C 1.2396 2.0384 1.2565
C 1.0627 0.7192 1.2559
C -0.2669 0.0690 1.0423
N -0.1804 -0.8659 -0.0894
N -1.0245 -0.6254 -0.9630
C -0.9438 -1.5515 -2.0889
H 2.2131 2.4742 1.4278
H 0.4119 2.7147 1.0894
H 1.9041 0.0560 1.4150
H -1.0527 0.8051 0.8687
H -0.5233 -0.5409 1.9116
H -1.9057 -2.0534 -2.1757
H -0.7932 -0.9646 -2.9929
H -0.1408 -2.2750 -1.9573

C=CC/N=N\C, C4H8N2

Rotational constants (GHz): 11.572, 1.732, 1.599

14
C=CC/N=N\C C4H8N2
C 0.3035 2.6322 0.1639
C -0.4256 1.6650 -0.3870
C -0.0725 0.2174 -0.3087
N -1.2495 -0.5435 0.1730
N -1.1304 -1.7497 0.4416
C 0.1818 -2.3981 0.2769
H 1.2066 2.4087 0.7169
H 0.0178 3.6699 0.0789
H -1.3344 1.9046 -0.9248
H 0.1907 -0.1703 -1.2983
H 0.7888 0.0657 0.3452
H 0.0584 -3.4491 0.5108
H 0.5496 -2.2906 -0.7444
H 0.9154 -1.9622 0.9561

O=C(O)N(O)c1cc[nH]n1, C4H5N3O3

Rotational constants (GHz): 3.057, 1.026, 0.774

15
O=C(O)N(O)c1cc[nH]n1 C4H5N3O3
O 0.5811 -3.0691 -1.1254
C 0.3497 -2.2078 -0.3081
O 0.5485 -2.3436 0.9925
N -0.1946 -1.0053 -0.7247
O -0.2369 -0.8543 -2.1127
C -0.1664 0.2020 -0.0482
C -0.2924 1.4900 -0.5973
C -0.2251 2.3178 0.5010
N -0.0719 1.5350 1.5852
N -0.0407 0.2231 1.2744
H 0.3624 -1.5005 1.4578
H 0.0678 -1.7386 -2.3943
H -0.4083 1.7539 -1.6302
H -0.2754 3.3883 0.5843
H 0.0022 1.8090 2.5459